## Proton affinities, computed (gas phase, 298.15 K, ±0.019 eV)

### COCCN

ion formed,atom,proton affinity (eV)
COCC[NH3+],N,9.653

### COCCOCOC

ion formed,atom,proton affinity (eV)
COCCOC[OH+]C,O,9.293
COCOCC[OH+]C,O,9.268
COCC[OH+]COC,O,8.824